# Bond dissociation enthalpies, calculated (gas phase, 298.15 K, ±0.5 kcal/mol)

## COc1n[nH]cc1C#N

bond: radicals formed | bond dissociation enthalpy (kcal/mol)
C-C: COc1[c]c[nH]n1 + [C]#N | 143.0
C-H: COc1n[nH][c]c1C#N + [H] | 120.6
C-O: C[O] + N#Cc1[c]n[nH]c1 | 109.5
N-H: COC1=N[N]C=C1C#N + [H] | 100.3
C-H: [CH2]Oc1n[nH]cc1C#N + [H] | 99.4
C-O: [CH3] + N#Cc1c[nH]nc1[O] | 68.7

## COc1n[nH]cc1O

C-H: COc1n[nH][c]c1O + [H] | 120.6
C-O: COc1[c]c[nH]n1 + [OH] | 114.2
C-O: C[O] + Oc1[c]n[nH]c1 | 108.2
C-H: [CH2]Oc1n[nH]cc1O + [H] | 98.6
N-H: COC1=N[N]C=C1O + [H] | 92.3
O-H: COc1n[nH]cc1[O] + [H] | 80.5
C-O: [CH3] + [O]c1n[nH]cc1O | 59.2

## COc1nc(C(O)(C(F)(F)F)C(F)(F)F)c(F)c(C(N)=O)c1S

C-F: COc1nc(C(O)([C](F)F)C(F)(F)F)c(F)c(C(N)=O)c1S + [F] | 124.4
C-F: COc1nc(C(O)(C(F)(F)F)C(F)(F)F)[c]c(C(N)=O)c1S + [F] | 117.7
N-H: COc1nc(C(O)(C(F)(F)F)C(F)(F)F)c(F)c(C([NH])=O)c1S + [H] | 114.6
O-H: COc1nc(C([O])(C(F)(F)F)C(F)(F)F)c(F)c(C(N)=O)c1S + [H] | 114.0
C-O: C[O] + NC(=O)c1c(S)[c]nc(C(O)(C(F)(F)F)C(F)(F)F)c1F | 106.2
C-C: COc1nc(C(O)(C(F)(F)F)C(F)(F)F)c(F)[c]c1S + N[C]=O | 101.4
C-N: COc1nc(C(O)(C(F)(F)F)C(F)(F)F)c(F)c([C]=O)c1S + [NH2] | 101.1
C-H: [CH2]Oc1nc(C(O)(C(F)(F)F)C(F)(F)F)c(F)c(C(N)=O)c1S + [H] | 100.0
C-C: COc1n[c]c(F)c(C(N)=O)c1S + O[C](C(F)(F)F)C(F)(F)F | 96.0
C-S: COc1[c]c(C(N)=O)c(F)c(C(O)(C(F)(F)F)C(F)(F)F)n1 + [SH] | 92.5
C-O: COc1nc([C](C(F)(F)F)C(F)(F)F)c(F)c(C(N)=O)c1S + [OH] | 87.2
S-H: COc1nc(C(O)(C(F)(F)F)C(F)(F)F)c(F)c(C(N)=O)c1[S] + [H] | 82.7
C-C: COc1nc([C](O)C(F)(F)F)c(F)c(C(N)=O)c1S + F[C](F)F | 74.9
C-O: [CH3] + NC(=O)c1c(F)c(C(O)(C(F)(F)F)C(F)(F)F)nc([O])c1S | 66.3